Computed proton affinities (gas phase, 298.15 K, from a machine-learned potential, ±0.02 eV):

**COP(=O)(O)OCN**

ion formed	atom	proton affinity (eV)
COP(=O)(O)OC[NH3+]	N	9.441
COP(O)(=[OH+])OCN	O	9.358

**COP(=O)(O)OCO**

ion formed	atom	proton affinity (eV)
COP(O)(=[OH+])OCO	O	9.017
C[OH+]P(=O)(O)OCO	O	7.913
COP(=O)([OH2+])OCO	O	7.786

**COP(=O)(O)OCSC**

ion formed	atom	proton affinity (eV)
COP(O)(=[OH+])OCSC	O	9.221
COP(=O)(O)OC[SH+]C	S	8.571
C[OH+]P(=O)(O)OCSC	O	8.179
COP(=O)([OH2+])OCSC	O	7.984

**trimethyl phosphate (COP(=O)(OC)OC)**

ion formed	atom	proton affinity (eV)
COP(=[OH+])(OC)OC	O	9.213
COP(=O)(OC)[OH+]C	O	7.920